Acidities of C#CCC(C)CCO (calculated, isolated molecules, 298.15 K, ±0.5 kcal/mol)

ion formed      atom  deprotonation enthalpy (kcal/mol)
[C-]#CCC(C)CCO  C     371.7
C#CCC(C)CC[O-]  O     371.9